Calculated reaction thermochemistry (isolated molecules, 298.15 K, ±0.6 kcal/mol)

reaction: ΔH (kcal/mol) | Gibbs energy of reaction (kcal/mol)
- CC(=O)C=CON=O + hydrogen cyanide, C#N -> CC(O)(C#N)C=CON=O: -7.2 | 4.4
- CC(=O)C=CON=O + hydrogen bromide, Br -> CC(=O)CC(Br)ON=O: -14.0 | -3.2
- CC(=O)C=CON=O + water, O -> CC(O)(O)C=CON=O: -2.4 | 9.6
- CC(=O)C=CON=O + 1,3-butadiene, C=CC=C -> CC(=O)C1CC=CCC1ON=O: -38.7 | -23.7
- C1CC2CCNCC2C1 + chlorine, ClCl -> ClC1CC2CCCC2CN1 + hydrogen chloride, Cl: -36.8 | -36.5
- C1CC2CCNCC2C1 + chlorine, ClCl -> ClC12CCCC1CCNC2 + hydrogen chloride, Cl: -34.7 | -34.0